**Heats of reaction (computed, isolated molecules, 298.15 K, machine-learned potential, ±0.6 kcal/mol)**

| reaction | type | heat of reaction (kcal/mol) | ΔG (kcal/mol) | log10 K |
| --- | --- | --- | --- | --- |
| CC(Br)CC(=O)S -> C=CCC(=O)S + Br | reverse of the addition of hydrogen bromide to the C=C bond | 19.7 | 8.8 | -6.4 |
| CC(O)CC(=O)S -> C=CCC(=O)S + O | reverse of the addition of water to the C=C bond | 15.3 | 3.6 | -2.6 |
| CC(Cl)CC(=O)S -> C=CCC(=O)S + Cl | reverse of the addition of hydrogen chloride to the C=C bond | 17.9 | 7.0 | -5.1 |
| CCCC(=O)S -> C=CCC(=O)S + [H][H] | reverse of the hydrogenation of the C=C bond | 31.5 | 22.7 | -16.6 |
| OCSSC(O)Cl + Cl -> OCSSCO + ClCl | reverse of the chlorination of a saturated carbon | 30.1 | 29.5 | -21.6 |
| 2 OCS -> OCSSCO + [H][H] | reverse of the cleavage of the disulfide with hydrogen | 2.4 | 6.8 | -5.0 |
| O=CSSCO + [H][H] -> OCSSCO | reverse of the loss of hydrogen from the alcohol | -15.1 | -6.3 | 4.6 |
| CS(=O)(=O)C(Cl)CCS + Cl -> CS(=O)(=O)CCCS + ClCl | reverse of the chlorination of a saturated carbon | 25.3 | 25.0 | -18.3 |
| CCS + CCS(C)(=O)=O -> CS(=O)(=O)CCCS + C | reverse of the exchange of groups with methane | -3.5 | -0.5 | 0.4 |
| CCCS(C)(=O)=O + CS -> CS(=O)(=O)CCCS + C | reverse of the exchange of groups with methane | -4.5 | -1.4 | 1.0 |
| CS(=O)(=O)CCC(S)Cl + Cl -> CS(=O)(=O)CCCS + ClCl | reverse of the chlorination of a saturated carbon | 27.1 | 26.6 | -19.5 |
| CC(=C=O)N(C)CCl + Cl -> CC(=C=O)N(C)C + ClCl | reverse of the chlorination of a saturated carbon | 33.7 | 33.2 | -24.3 |
| CC + CN(C)C=C=O -> CC(=C=O)N(C)C + C | reverse of the exchange of groups with methane | -5.1 | -4.3 | 3.2 |
| CN(C)C(=C=O)CCl + Cl -> CC(=C=O)N(C)C + ClCl | reverse of the chlorination of a saturated carbon | 28.3 | 27.9 | -20.5 |
| OOC1CCCC(O)C1Cl + Cl -> OOC1CCCC(O)C1 + ClCl | reverse of the chlorination of a saturated carbon | 30.8 | 30.3 | -22.2 |
| OC1CCCC(O)C1 + CS(C)=O -> OOC1CCCC(O)C1 + CSC | reverse of the oxidation of dimethyl sulfide by the hydroperoxide | 45.4 | 44.8 | -32.8 |
| OC1CCCC(O)C1 + O -> OOC1CCCC(O)C1 + [H][H] | reverse of the reduction of the hydroperoxide with hydrogen | 75.9 | 77.9 | -57.1 |
| OOC1C=CCCC1 + O -> OOC1CCCC(O)C1 | reverse of the loss of water | -11.6 | 0.5 | -0.3 |
| N#CCC1CCCC1O -> N#CCC1C=CCC1 + O | reverse of the addition of water to the C=C bond | 9.6 | -1.2 | 0.9 |
| CC#N + CC1C=CCC1 -> N#CCC1C=CCC1 + C | reverse of the exchange of groups with methane | -2.4 | -1.1 | 0.8 |
| N#CCC1CCCC1 -> N#CCC1C=CCC1 + [H][H] | reverse of the hydrogenation of the C=C bond | 26.9 | 18.7 | -13.7 |
| C#N + CCC1C=CCC1 -> N#CCC1C=CCC1 + C | reverse of the exchange of groups with methane | -10.4 | -9.9 | 7.3 |
| NC(=S)NOCCl + Cl -> CONC(N)=S + ClCl | reverse of the chlorination of a saturated carbon | 30.1 | 29.5 | -21.6 |
| CNS(C)(=O)=O + O=C=O -> CS(=O)(=O)NCC(=O)O | reverse of the loss of carbon dioxide | 6.4 | 17.5 | -12.8 |
| CCNS(C)(=O)=O + O=CO -> CS(=O)(=O)NCC(=O)O + C | reverse of the exchange of groups with methane | -8.0 | -5.8 | 4.3 |
| O=C(O)CNS(=O)(=O)CCl + Cl -> CS(=O)(=O)NCC(=O)O + ClCl | reverse of the chlorination of a saturated carbon | 23.3 | 22.4 | -16.5 |
| CC(=O)O + CNS(C)(=O)=O -> CS(=O)(=O)NCC(=O)O + C | reverse of the exchange of groups with methane | -2.7 | 0.4 | -0.3 |